Effects of one substituent, calculated (gas phase, 298.15 K, machine-learned potential, ±0.03 eV)

**Bond dissociation enthalpy**

substituent: molecule | product | bond dissociation enthalpy (eV)
- isopropyl: CC(C)N1CCN(C(C)(C)C)CC1 | CC(C)N1[CH]CN(C(C)(C)C)CC1 + [H] | 3.995
- vinyl: C=CN1CCN(C(C)(C)C)CC1 | C=CN1[CH]CN(C(C)(C)C)CC1 + [H] | 3.999
- tert-butyl: CC(C)(C)N1CCN(C(C)(C)C)CC1 | CC(C)(C)N1[CH]CN(C(C)(C)C)CC1 + [H] | 4.000
- phenyl: CC(C)(C)N1CCN(c2ccccc2)CC1 | CC(C)(C)N1C[CH]N(c2ccccc2)CC1 + [H] | 4.026
- carbamoyl: CC(C)(C)N1CCN(C(N)=O)CC1 | CC(C)(C)N1C[CH]N(C(N)=O)CC1 + [H] | 4.030
- H: CC(C)(C)N1CCNCC1 | CC(C)(C)N1C[CH]NCC1 + [H] | 4.033
- ethyl: CCN1CCN(C(C)(C)C)CC1 | CCN1[CH]CN(C(C)(C)C)CC1 + [H] | 4.041
- dimethylamino: CN(C)N1CCN(C(C)(C)C)CC1 | CN(C)N1[CH]CN(C(C)(C)C)CC1 + [H] | 4.042
- methyl: CN1CCN(C(C)(C)C)CC1 | CN1[CH]CN(C(C)(C)C)CC1 + [H] | 4.043
- aminomethyl: CC(C)(C)N1CCN(CN)CC1 | CC(C)(C)N1C[CH]N(CN)CC1 + [H] | 4.043
- cyclopropyl: CC(C)(C)N1CCN(C2CC2)CC1 | CC(C)(C)N1C[CH]N(C2CC2)CC1 + [H] | 4.061
- benzyl: CC(C)(C)N1CCN(Cc2ccccc2)CC1 | CC(C)(C)N1C[CH]N(Cc2ccccc2)CC1 + [H] | 4.068
- nitro: CC(C)(C)N1CCN([N+](=O)[O-])CC1 | CC(C)(C)N1C[CH]N([N+](=O)[O-])CC1 + [H] | 4.071
- amino: CC(C)(C)N1CCN(N)CC1 | CC(C)(C)N1C[CH]N(N)CC1 + [H] | 4.076
- acetyl: CC(=O)N1CCN(C(C)(C)C)CC1 | CC(=O)N1[CH]CN(C(C)(C)C)CC1 + [H] | 4.078
- hydroxymethyl: CC(C)(C)N1CCN(CO)CC1 | CC(C)(C)N1C[CH]N(CO)CC1 + [H] | 4.085
- formyl: CC(C)(C)N1CCN(C=O)CC1 | CC(C)(C)N1C[CH]N(C=O)CC1 + [H] | 4.087
- methoxycarbonyl: COC(=O)N1CCN(C(C)(C)C)CC1 | COC(=O)N1[CH]CN(C(C)(C)C)CC1 + [H] | 4.097
- ethynyl: C#CN1CCN(C(C)(C)C)CC1 | C#CN1[CH]CN(C(C)(C)C)CC1 + [H] | 4.102
- mercapto: CC(C)(C)N1CCN(S)CC1 | CC(C)(C)N1C[CH]N(S)CC1 + [H] | 4.113
- acetamido: CC(=O)NN1CCN(C(C)(C)C)CC1 | CC(=O)NN1[CH]CN(C(C)(C)C)CC1 + [H] | 4.123
- methylthio: CSN1CCN(C(C)(C)C)CC1 | CSN1[CH]CN(C(C)(C)C)CC1 + [H] | 4.133
- methylsulfonyl: CC(C)(C)N1CCN(S(C)(=O)=O)CC1 | CC(C)(C)N1C[CH]N(S(C)(=O)=O)CC1 + [H] | 4.139
- cyano: CC(C)(C)N1CCN(C#N)CC1 | CC(C)(C)N1C[CH]N(C#N)CC1 + [H] | 4.157
- methoxy: CON1CCN(C(C)(C)C)CC1 | CON1[CH]CN(C(C)(C)C)CC1 + [H] | 4.175
- trifluoromethyl: CC(C)(C)N1CCN(C(F)(F)F)CC1 | CC(C)(C)N1C[CH]N(C(F)(F)F)CC1 + [H] | 4.180
- acetoxy: CC(=O)ON1CCN(C(C)(C)C)CC1 | CC(=O)ON1[CH]CN(C(C)(C)C)CC1 + [H] | 4.180
- hydroxy: CC(C)(C)N1CCN(O)CC1 | CC(C)(C)N1C[CH]N(O)CC1 + [H] | 4.183
- fluoro: CC(C)(C)N1CCN(F)CC1 | CC(C)(C)N1C[CH]N(F)CC1 + [H] | 4.220
- carboxy: CC(C)(C)N1CCN(C(=O)O)CC1 | CC(C)(C)N1C[CH]N(C(=O)O)CC1 + [H] | 4.257

**Hydration of the carbonyl group with O**

substituent: molecule | product | reaction enthalpy (eV)
- nitro: O=C(CCc1ccccc1)C[N+](=O)[O-] | O=[N+]([O-])CC(O)(O)CCc1ccccc1 | -0.427
- methoxycarbonyl: COC(=O)CC(=O)CCc1ccccc1 | COC(=O)CC(O)(O)CCc1ccccc1 | -0.396
- carboxy: O=C(O)CC(=O)CCc1ccccc1 | O=C(O)CC(O)(O)CCc1ccccc1 | -0.377
- dimethoxyphosphoryl: COP(=O)(CC(=O)CCc1ccccc1)OC | COP(=O)(CC(O)(O)CCc1ccccc1)OC | -0.374
- aminomethyl: NCCC(=O)CCc1ccccc1 | NCCC(O)(O)CCc1ccccc1 | -0.354
- methylsulfonyl: CS(=O)(=O)CC(=O)CCc1ccccc1 | CS(=O)(=O)CC(O)(O)CCc1ccccc1 | -0.347
- azido: [N-]=[N+]=NCC(=O)CCc1ccccc1 | [N-]=[N+]=NCC(O)(O)CCc1ccccc1 | -0.338
- nitrooxy: O=C(CCc1ccccc1)CO[N+](=O)[O-] | O=[N+]([O-])OCC(O)(O)CCc1ccccc1 | -0.333
- carbamoyl: NC(=O)CC(=O)CCc1ccccc1 | NC(=O)CC(O)(O)CCc1ccccc1 | -0.329
- cyano: N#CCC(=O)CCc1ccccc1 | N#CCC(O)(O)CCc1ccccc1 | -0.324
- fluoro: O=C(CF)CCc1ccccc1 | OC(O)(CF)CCc1ccccc1 | -0.316
- dimethylphosphoryl: CP(C)(=O)CC(=O)CCc1ccccc1 | CP(C)(=O)CC(O)(O)CCc1ccccc1 | -0.315
- chloro: O=C(CCl)CCc1ccccc1 | OC(O)(CCl)CCc1ccccc1 | -0.313
- acetoxy: CC(=O)OCC(=O)CCc1ccccc1 | CC(=O)OCC(O)(O)CCc1ccccc1 | -0.308
- ethynyl: C#CCC(=O)CCc1ccccc1 | C#CCC(O)(O)CCc1ccccc1 | -0.306
- methoxy: COCC(=O)CCc1ccccc1 | COCC(O)(O)CCc1ccccc1 | -0.303
- amino: NCC(=O)CCc1ccccc1 | NCC(O)(O)CCc1ccccc1 | -0.302
- dimethylamino: CN(C)CC(=O)CCc1ccccc1 | CN(C)CC(O)(O)CCc1ccccc1 | -0.290
- acetamido: CC(=O)NCC(=O)CCc1ccccc1 | CC(=O)NCC(O)(O)CCc1ccccc1 | -0.289
- hydroxy: O=C(CO)CCc1ccccc1 | OCC(O)(O)CCc1ccccc1 | -0.287
- trifluoromethyl: O=C(CCc1ccccc1)CC(F)(F)F | OC(O)(CCc1ccccc1)CC(F)(F)F | -0.285
- methylsulfonyloxy: CS(=O)(=O)OCC(=O)CCc1ccccc1 | CS(=O)(=O)OCC(O)(O)CCc1ccccc1 | -0.282
- mercapto: O=C(CS)CCc1ccccc1 | OC(O)(CS)CCc1ccccc1 | -0.280
- bromo: O=C(CBr)CCc1ccccc1 | OC(O)(CBr)CCc1ccccc1 | -0.279
- carboxymethyl: O=C(O)CCC(=O)CCc1ccccc1 | O=C(O)CCC(O)(O)CCc1ccccc1 | -0.263
- vinyl: C=CCC(=O)CCc1ccccc1 | C=CCC(O)(O)CCc1ccccc1 | -0.263
- propargyl: C#CCCC(=O)CCc1ccccc1 | C#CCCC(O)(O)CCc1ccccc1 | -0.262
- cyclopropyl: O=C(CCc1ccccc1)CC1CC1 | OC(O)(CCc1ccccc1)CC1CC1 | -0.260
- methylthio: CSCC(=O)CCc1ccccc1 | CSCC(O)(O)CCc1ccccc1 | -0.249
- H: CC(=O)CCc1ccccc1 | CC(O)(O)CCc1ccccc1 | -0.239
- phenyl: O=C(CCc1ccccc1)Cc1ccccc1 | OC(O)(CCc1ccccc1)Cc1ccccc1 | -0.216
- hydroxymethyl: O=C(CCO)CCc1ccccc1 | OCCC(O)(O)CCc1ccccc1 | -0.210
- methyl: CCC(=O)CCc1ccccc1 | CCC(O)(O)CCc1ccccc1 | -0.204
- benzyl: O=C(CCc1ccccc1)CCc1ccccc1 | OC(O)(CCc1ccccc1)CCc1ccccc1 | -0.180
- ethyl: CCCC(=O)CCc1ccccc1 | CCCC(O)(O)CCc1ccccc1 | -0.151
- isopropyl: CC(C)CC(=O)CCc1ccccc1 | CC(C)CC(O)(O)CCc1ccccc1 | -0.125
- tert-butyl: CC(C)(C)CC(=O)CCc1ccccc1 | CC(C)(C)CC(O)(O)CCc1ccccc1 | -0.032